## Tautomers (calculated, gas phase, 298.15 K, machine-learned potential, ±0.016 eV)

tautomer A: tautomer B; ΔH (A to B) (eV); ΔG (A to B) (eV); B at equilibrium (%)
- CC(O)=NC(C)CN: CC(=O)NC(C)CN; -0.497; -0.547; >99
- C=C(O)NC(C)CN: CC(=O)NC(C)CN; -1.044; -1.115; >99
- C=C(O)OCC(C)CN: CC(=O)OCC(C)CN; -1.105; -1.150; >99
- CC(CN)C(=N)O: CC(CN)C(N)=O; -0.503; -0.528; >99
- CC(CN)=C(N)O: CC(CN)C(N)=O; -0.920; -0.894; >99
- CC(C=C(O)O)CN: CC(CN)CC(=O)O; -0.913; -0.935; >99
- CC(C=C(N)O)CN: CC(CN)CC(N)=O; -0.878; -0.881; >99
- CC(CN)CC(=N)O: CC(CN)CC(N)=O; -0.507; -0.528; >99
- CCC(C=C(N)O)CN: CCC(CN)CC(N)=O; -0.861; -0.875; >99
- CCC(CN)CC(=N)O: CCC(CN)CC(N)=O; -0.565; -0.564; >99
- COC(C=C(O)O)CN: COC(CN)CC(=O)O; -0.913; -0.880; >99
- CSCC(CN)=[N+]([O-])O: CSCC(CN)[N+](=O)[O-]; -0.479; -0.464; >99
- NCC(CCF)=[N+]([O-])O: NCC(CCF)[N+](=O)[O-]; -0.465; -0.496; >99
- NCC(CCl)=C(O)O: NCC(CCl)C(=O)O; -0.802; -0.783; >99
- NCC(N)CC=C(O)O: NCC(N)CCC(=O)O; -0.901; -0.930; >99
- NCC(O)C=CO: NCC(O)CC=O; -0.401; -0.408; >99